Enthalpies of isomers of C10H17FSi, computed (isolated molecules, 298.15 K, ±0.02 eV)

isomer	enthalpy above the lowest of these (eV)
C[Si](C)(C)[C@@H]1C=C[C@H](CF)C=C1	0.000
C[Si](C)(C)/C=C/C=C/C=C/CF	0.666